Conformers of C[C@H](/N=C\c1nc2cccnc2c2snnc12)[C@H]1CNCC[C@H]1F, computed (gas phase, atoms numbered as in the SMILES, hydrogens last, ±0.1 kcal/mol)

conformer: shape | energy above the lowest (kcal/mol)
- 1: C1-C2-N3-C4 102°; N3-C4-C5-N6 -39°; C1-C2-C18-C19 -179°; C2 on C18 equatorial; F24 on C23 axial | 0.00
- 2: C1-C2-N3-C4 124°; N3-C4-C5-N6 120°; C1-C2-C18-C19 -176°; C2 on C18 equatorial; F24 on C23 axial | 0.18
- 3: C1-C2-N3-C4 96°; N3-C4-C5-N6 -102°; C1-C2-C18-C19 180°; C2 on C18 equatorial; F24 on C23 axial | 0.78
- 4: C1-C2-N3-C4 137°; N3-C4-C5-N6 35°; C1-C2-C18-C19 -65°; C2 on C18 equatorial; F24 on C23 axial | 1.68